Bond strengths, calculated (isolated molecules, 298.15 K, ±2 kJ/mol):

C#CCNC(=O)c1cccc(NC(C)=O)c1

| bond | radicals formed | bond dissociation enthalpy (kJ/mol) |
| --- | --- | --- |
| C-H | [C]#CCNC(=O)c1cccc(NC(C)=O)c1 + hydrogen atom ([H]) | 559.7 |
| C-C | [C]#C + [CH2]NC(=O)c1cccc(NC(C)=O)c1 | 483.3 |
| C-H | C#CCNC(=O)c1cc[c]c(NC(C)=O)c1 + hydrogen atom ([H]) | 473.6 |
| C-H | C#CCNC(=O)c1c[c]cc(NC(C)=O)c1 + hydrogen atom ([H]) | 472.0 |
| C-H | C#CCNC(=O)c1[c]ccc(NC(C)=O)c1 + hydrogen atom ([H]) | 467.3 |
| C-N | C#CCNC(=O)c1c[c]ccc1 + CC([NH])=O | 462.3 |
| C-H | C#CCNC(=O)c1[c]c(NC(C)=O)ccc1 + hydrogen atom ([H]) | 461.9 |
| N-H | C#CC[N]C(=O)c1cccc(NC(C)=O)c1 + hydrogen atom ([H]) | 449.0 |
| C-C | C#CCN[C]=O + CC(=O)Nc1c[c]ccc1 | 427.7 |
| C-H | C#CCNC(=O)c1cccc(NC([CH2])=O)c1 + hydrogen atom ([H]) | 411.9 |
| N-H | C#CCNC(=O)c1cccc([N]C(C)=O)c1 + hydrogen atom ([H]) | 405.3 |
| C-N | C#CC[NH] + CC(=O)Nc1cccc([C]=O)c1 | 405.1 |
| C-C | C#CCNC(=O)c1cccc(N[C]=O)c1 + methyl radical ([CH3]) | 369.2 |
| C-N | C#CCNC(=O)c1cccc([NH])c1 + acetyl radical (C[C]=O) | 350.6 |
| C-H | C#C[CH]NC(=O)c1cccc(NC(C)=O)c1 + hydrogen atom ([H]) | 342.2 |
| C-N | C#C[CH2] + CC(=O)Nc1cccc(C([NH])=O)c1 | 340.8 |

C=Cc1cccc(NC(=O)CO)c1

| bond | radicals formed | bond dissociation enthalpy (kJ/mol) |
| --- | --- | --- |
| C-C | vinyl radical ([CH]=C) + O=C(CO)Nc1c[c]ccc1 | 485.7 |
| C-H | C=Cc1cc[c]c(NC(=O)CO)c1 + hydrogen atom ([H]) | 474.6 |
| C-H | C=Cc1[c]ccc(NC(=O)CO)c1 + hydrogen atom ([H]) | 473.3 |
| C-H | C=Cc1[c]c(NC(=O)CO)ccc1 + hydrogen atom ([H]) | 473.0 |
| C-H | C=Cc1c[c]cc(NC(=O)CO)c1 + hydrogen atom ([H]) | 472.7 |
| C-H | [CH]=Cc1cccc(NC(=O)CO)c1 + hydrogen atom ([H]) | 465.1 |
| C-N | C=Cc1c[c]ccc1 + [NH]C(=O)CO | 464.7 |
| O-H | C=Cc1cccc(NC(=O)C[O])c1 + hydrogen atom ([H]) | 439.1 |
| C-H | C=[C]c1cccc(NC(=O)CO)c1 + hydrogen atom ([H]) | 434.2 |
| N-H | C=Cc1cccc([N]C(=O)CO)c1 + hydrogen atom ([H]) | 402.3 |
| C-O | [CH2]C(=O)Nc1cccc(C=C)c1 + hydroxyl radical ([OH]) | 383.2 |
| C-N | C=Cc1cccc([NH])c1 + O=[C]CO | 359.1 |
| C-C | C=Cc1cccc(N[C]=O)c1 + [CH2]O | 357.4 |
| C-H | C=Cc1cccc(NC(=O)[CH]O)c1 + hydrogen atom ([H]) | 352.0 |